Enthalpies of isomers of C7H13NO2S (calculated, gas phase, 298.15 K, ±0.5 kcal/mol)

isomer: enthalpy above the lowest of these (kcal/mol)
CCCOC(=S)CNC(C)=O: 16.6
CS[C@@H](CC=O)CNC(C)=O: 16.5
CSCC(=O)NCCC(C)=O: 8.5
CS[C@@H](N)C(=O)OCC1CC1: 37.9
CSCN(C)C(=O)CC(C)=O: 18.3
C=C[C@@H](OC(=O)CCN)SC: 32.0
CSC1CCN(C(=O)O)CC1: 0.0
CSN1CCC(C(=O)O)CC1: 16.0